# Bond strengths, computed (gas phase, 298.15 K, ±0.02 eV)

## CN(C)c1cc(C#N)on1

bond: radicals formed; bond dissociation enthalpy (eV)
- C-N: [CH3] + C[N]c1cc(C#N)on1; 3.314
- C-N: C[N]C + N#Cc1c[c]no1; 4.533
- C-C: CN(C)c1c[c]on1 + [C]#N; 5.816
- C-H: [CH2]N(C)c1cc(C#N)on1 + [H]; 4.012
- C-H: CN(C)c1[c]c(C#N)on1 + [H]; 5.259

## COC(=O)c1cccc(C=CCC2CC2)c1

- C-O: [CH3] + [O]C(=O)c1cccc(C=CCC2CC2)c1; 3.787
- C-O: C[O] + O=[C]c1cccc(C=CCC2CC2)c1; 4.355
- C-C: CO[C]=O + [c]1cccc(C=CCC2CC2)c1; 4.673
- C-C: COC(=O)c1c[c]ccc1 + [CH]=CCC1CC1; 5.080
- C-C: [CH]=Cc1cccc(C(=O)OC)c1 + [CH2]C1CC1; 4.265
- C-C: [CH2]C=Cc1cccc(C(=O)OC)c1 + [CH]1CC1; 3.456
- C-H: [CH2]OC(=O)c1cccc(C=CCC2CC2)c1 + [H]; 4.298
- C-H: COC(=O)c1[c]ccc(C=CCC2CC2)c1 + [H]; 4.944
- C-H: COC(=O)c1c[c]cc(C=CCC2CC2)c1 + [H]; 4.892
- C-H: COC(=O)c1cc[c]c(C=CCC2CC2)c1 + [H]; 4.864
- C-H: COC(=O)c1cccc([C]=CCC2CC2)c1 + [H]; 4.532
- C-H: COC(=O)c1cccc(C=[C]CC2CC2)c1 + [H]; 4.696
- C-H: COC(=O)c1cccc(C=C[CH]C2CC2)c1 + [H]; 3.444
- C-H: COC(=O)c1cccc(C=CC[C]2CC2)c1 + [H]; 4.633
- C-H: COC(=O)c1cccc(C=CCC2[CH]C2)c1 + [H]; 4.719
- C-H: COC(=O)c1[c]c(C=CCC2CC2)ccc1 + [H]; 4.899

## CN=NCS(C)(=O)=O

- C-N: [CH3] + CS(=O)(=O)CN=[N]; 2.464
- C-N: CN=[N] + [CH2]S(C)(=O)=O; 2.336
- C-S: [CH2]N=NC + C[S](=O)=O; 2.474
- C-S: CN=NC[S](=O)=O + [CH3]; 3.130
- C-H: [CH2]N=NCS(C)(=O)=O + [H]; 3.858
- C-H: CN=N[CH]S(C)(=O)=O + [H]; 3.945
- C-H: [CH2]S(=O)(=O)CN=NC + [H]; 4.539

## O=C=C(COc1ccccc1)[N+](=O)[O-]

- C-C: O=C=[C][N+](=O)[O-] + [CH2]Oc1ccccc1; 4.255
- C-O: [CH2]C(=C=O)[N+](=O)[O-] + [O]c1ccccc1; 2.439
- C-O: [O]CC(=C=O)[N+](=O)[O-] + [c]1ccccc1; 4.443
- C-H: O=C=C([CH]Oc1ccccc1)[N+](=O)[O-] + [H]; 3.928
- C-H: O=C=C(COc1[c]cccc1)[N+](=O)[O-] + [H]; 4.803
- C-H: O=C=C(COc1c[c]ccc1)[N+](=O)[O-] + [H]; 4.892
- C-H: O=C=C(COc1cc[c]cc1)[N+](=O)[O-] + [H]; 4.940
- C-N: O=C=[C]COc1ccccc1 + O=[N+][O-]; 2.553

## N#CCCCS

- C-C: [C]#N + [CH2]CCS; 5.263
- C-C: [CH2]C#N + [CH2]CS; 3.588
- C-C: [CH2]CC#N + [CH2]S; 3.684
- C-S: [CH2]CCC#N + [SH]; 3.260
- C-H: N#C[CH]CCS + [H]; 4.062
- C-H: N#CC[CH]CS + [H]; 4.307
- C-H: N#CCC[CH]S + [H]; 4.100
- S-H: N#CCCC[S] + [H]; 3.773

## NCCSCCN

- C-N: [NH2] + [CH2]CSCCN; 3.706
- C-C: [CH2]N + [CH2]SCCN; 3.240
- C-S: [CH2]CN + NCC[S]; 3.188
- N-H: [NH]CCSCCN + [H]; 4.323
- C-H: N[CH]CSCCN + [H]; 3.880
- C-H: NC[CH]SCCN + [H]; 4.053

## C=CC1CCN(CO)C1

- C-C: [CH]=C + OCN1C[CH]CC1; 4.257
- C-N: C=CC1CC[N]C1 + [CH2]O; 3.411
- C-O: [CH2]N1CCC(C=C)C1 + [OH]; 3.886
- C-H: [CH]=CC1CCN(CO)C1 + [H]; 4.828
- C-H: C=[C]C1CCN(CO)C1 + [H]; 4.686
- C-H: C=C[C]1CCN(CO)C1 + [H]; 3.561
- C-H: C=CC1[CH]CN(CO)C1 + [H]; 4.233
- C-H: C=CC1C[CH]N(CO)C1 + [H]; 3.917
- C-H: C=CC1CCN([CH]O)C1 + [H]; 4.092
- O-H: C=CC1CCN(C[O])C1 + [H]; 4.558
- C-H: C=CC1[CH]N(CO)CC1 + [H]; 3.947

## CC(=C=O)Cc1ccccc1

- C-C: [CH3] + O=C=[C]Cc1ccccc1; 3.935
- C-C: C[C]=C=O + [CH2]c1ccccc1; 3.350
- C-C: [CH2]C(C)=C=O + [c]1ccccc1; 3.962
- C-H: [CH2]C(=C=O)Cc1ccccc1 + [H]; 3.932
- C-H: CC(=C=O)[CH]c1ccccc1 + [H]; 3.603
- C-H: CC(=C=O)Cc1[c]cccc1 + [H]; 4.900
- C-H: CC(=C=O)Cc1c[c]ccc1 + [H]; 4.879
- C-H: CC(=C=O)Cc1cc[c]cc1 + [H]; 4.897